One bond to hydrogen stretched or pressed: calculated positions (nm) and forces (kJ/mol/nm, ±9); atoms in the order of the SMILES, hydrogens last

molecule,bond,relaxed length (nm),length (nm),"force on H, away from its neighbour (kJ/mol/nm)",energy above the relaxed shape (kJ/mol)
C=CC[C@](N)(O)CCC(C)=O,C10–H25,0.1090,0.0959,6153,35.4
C=C[C@H](O/C=C\B(O)O)c1ccc(OC)cc1,C15–H30,0.1091,0.1200,-2489,15.1

C=CC[C@](N)(O)CCC(C)=O

{"atoms": ["C", "C", "C", "C", "N", "O", "C", "C", "C", "C", "O", "H", "H", "H", "H", "H", "H", "H", "H", "H", "H", "H", "H", "H", "H", "H"],
 "positions": [[0.3324, 0.1746, -0.0583], [0.2801, 0.0549, -0.0846], [0.1503, 0.0342, -0.1559], [0.0474, -0.0473, -0.077], [0.0992, -0.1805, -0.058], [-0.0727, -0.0559, -0.1541], [0.0197, 0.0178, 0.0586], [-0.1028, -0.0364, 0.1308], [-0.2341, 0.0248, 0.087], [-0.3579, -0.0285, 0.1539], [-0.2403, 0.1126, 0.0032], [0.4269, 0.1846, -0.0067], [0.2822, 0.2657, -0.0882], [0.3323, -0.0346, -0.0531], [0.167, -0.0192, -0.25], [0.1056, 0.1305, -0.1811], [0.0305, -0.2373, -0.0099], [0.1119, -0.2233, -0.1491], [-0.1223, 0.0258, -0.1418], [0.0065, 0.1251, 0.0435], [0.1083, 0.0046, 0.1203], [-0.1124, -0.145, 0.1213], [-0.0948, -0.0177, 0.2382], [-0.3465, -0.0274, 0.2622], [-0.3708, -0.1198, 0.1274], [-0.4442, 0.0303, 0.1245]],
 "forces": [[2.0, -14.0, 4.0], [7.0, 5.0, 0.0], [26.0, -5.0, -21.0], [-26.0, -10.0, 8.0], [-5.0, -9.0, -29.0], [11.0, -18.0, 7.0], [-23.0, 11.0, -5.0], [6.0, -20.0, -27.0], [-9.0, 165.0, 13.0], [767.0, 5551.0, 1627.0], [26.0, -26.0, -1.0], [3.0, 3.0, 0.0], [-8.0, 10.0, -1.0], [-1.0, -5.0, 3.0], [-8.0, 6.0, 5.0], [-3.0, 4.0, -1.0], [10.0, 9.0, -7.0], [-3.0, 6.0, 27.0], [-5.0, 11.0, -1.0], [1.0, -5.0, 6.0], [9.0, -2.0, 8.0], [4.0, 5.0, 10.0], [2.0, -4.0, 12.0], [12.0, 105.0, 17.0], [-833.0, -5857.0, -1693.0], [34.0, 82.0, 42.0]]}

C=C[C@H](O/C=C\B(O)O)c1ccc(OC)cc1

{"atoms": ["C", "C", "C", "O", "C", "C", "B", "O", "O", "C", "C", "C", "C", "O", "C", "C", "C", "H", "H", "H", "H", "H", "H", "H", "H", "H", "H", "H", "H", "H", "H", "H"],
 "positions": [[-0.057, 0.3636, 0.029], [-0.0437, 0.2462, -0.0325], [0.0395, 0.1339, 0.0217], [0.1383, 0.0938, -0.0748], [0.2326, 0.1874, -0.1058], [0.3264, 0.1636, -0.1983], [0.3372, 0.0317, -0.2799], [0.4326, 0.0232, -0.3771], [0.2557, -0.0758, -0.2593], [-0.0433, 0.0123, 0.0519], [-0.0713, -0.0237, 0.1828], [-0.1508, -0.1345, 0.2121], [-0.2025, -0.2107, 0.1078], [-0.2804, -0.3207, 0.1243], [-0.31, -0.3589, 0.2572], [-0.1746, -0.1756, -0.0246], [-0.0963, -0.0651, -0.0518], [-0.1197, 0.4417, -0.0113], [-0.0061, 0.3839, 0.1223], [-0.0951, 0.2261, -0.1258], [0.0904, 0.1669, 0.1128], [0.2249, 0.28, -0.0501], [0.3969, 0.244, -0.2148], [0.4299, -0.0624, -0.4202], [0.1933, -0.0586, -0.1882], [-0.0308, 0.0348, 0.2643], [-0.1703, -0.16, 0.315], [-0.2191, -0.3837, 0.3123], [-0.3728, -0.4471, 0.2497], [-0.3694, -0.2723, 0.3152], [-0.2152, -0.2367, -0.1039], [-0.075, -0.0391, -0.1546]],
 "forces": [[4.0, -45.0, -35.0], [-16.0, 38.0, 21.0], [-9.0, 1.0, 1.0], [-17.0, -20.0, 4.0], [45.0, 18.0, -17.0], [-27.0, 9.0, 21.0], [2.0, -5.0, -15.0], [0.0, 32.0, 30.0], [22.0, -5.0, -26.0], [-1.0, -13.0, 0.0], [3.0, 2.0, -4.0], [-11.0, -14.0, -42.0], [35.0, 27.0, 20.0], [-60.0, 0.0, 167.0], [-1113.0, 1624.0, 948.0], [-13.0, -7.0, 21.0], [8.0, 1.0, -19.0], [-6.0, 6.0, -2.0], [11.0, 6.0, 11.0], [4.0, 1.0, 12.0], [2.0, 1.0, -4.0], [-2.0, -2.0, -5.0], [1.0, -7.0, 1.0], [2.0, -30.0, -17.0], [-20.0, 9.0, 22.0], [6.0, 5.0, 4.0], [-3.0, -4.0, 16.0], [-30.0, 96.0, 44.0], [-49.0, 82.0, 29.0], [1231.0, -1812.0, -1183.0], [-1.0, 5.0, -4.0], [2.0, 2.0, -1.0]]}